Acidities of CC(=O)CC=CC(=O)CF, computed (isolated molecules, 298.15 K, ±0.5 kcal/mol)

ion formed              atom  deprotonation enthalpy (kcal/mol)
CC(=O)[CH-]C=CC(=O)CF   C     331.6
CC(=O)CC=CC(=O)[CH-]F   C     353.2
[CH2-]C(=O)CC=CC(=O)CF  C     354.8